Electron affinities of radicals (calculated, isolated molecules, 298.15 K, ±0.02 eV)

radical: anion | electron affinity (eV)
- [O]Cc1cnccc1F: [O-]Cc1cnccc1F | 2.438
- [O]Cc1cnccc1Cl: [O-]Cc1cnccc1Cl | 2.484
- [O]c1cnccc1C1CC1: [O-]c1cnccc1C1CC1 | 2.499
- [O]Cc1cnccc1Br: [O-]Cc1cnccc1Br | 2.515
- [O]Cc1cnccc1-c1ccccc1: [O-]Cc1cnccc1-c1ccccc1 | 2.553
- [O]c1cnccc1O: [O-]c1cnccc1O | 2.653
- [O]c1cnccc1-c1ccccc1: [O-]c1cnccc1-c1ccccc1 | 2.734
- [O]c1ccncc1O: [O-]c1ccncc1O | 2.934
- [O]c1ccncc1-c1ccccc1: [O-]c1ccncc1-c1ccccc1 | 3.096
- [O]c1cnccc1C(F)(F)F: [O-]c1cnccc1C(F)(F)F | 3.138
- OCc1cnccc1[S]: OCc1cnccc1[S-] | 3.249
- [O]c1ccncc1Cl: [O-]c1ccncc1Cl | 3.252
- [O]c1ccncc1Br: [O-]c1ccncc1Br | 3.299